**Isomers (computed, gas phase, 298.15 K)**

C9H12ClO3P (±0.6 kcal/mol):

| isomer | ΔH relative to the lowest isomer listed (kcal/mol) |
| --- | --- |
| COP(OC)OCc1ccc(Cl)cc1 | 34.6 |
| COP(=O)(Cc1ccc(Cl)cc1)OC | 0.0 |

C12H19N3O2 (±0.3 kcal/mol):

| isomer | ΔH relative to the lowest isomer listed (kcal/mol) |
| --- | --- |
| CCO[C@H]1Cc2ccnnc2CC[C@@]1(N)OC | 0.7 |
| CCO[C@H]1Cc2ccnnc2CC[C@]1(N)OC | 0.0 |